Computed bonds broken and formed (gas phase, 298.15 K, bond dissociation enthalpies in kJ/mol, ±3 kJ/mol):

CC(=O)C=C(O)Cc1ccccc1 + ClCl (chlorine) → Cl (hydrogen chloride) + CC(=O)C=C(O)Cc1cccc(Cl)c1; broken H-C in CC(=O)C=C(O)Cc1ccccc1 471.5, Cl-Cl in ClCl (chlorine) 242.0; formed H-Cl in Cl (hydrogen chloride) 431.1, C-Cl in CC(=O)C=C(O)Cc1cccc(Cl)c1 405.3; ΔH 713.5 - 836.4 = -122.9 kJ/mol